## Conformers of N#CC/N=C/C=C\B(O)O (calculated, gas phase, atoms numbered as in the SMILES, hydrogens last, ±0.1 kcal/mol)

conformer	shape	relative energy (kcal/mol)
1	C2-C3-N4-C5 -1°; N4-C5-C6-C7 180°; C6-C7-B8-O9 178°; C7-B8-O9-H16 0°; C7-B8-O10-H17 180°	0.00
2	C2-C3-N4-C5 -121°; N4-C5-C6-C7 -180°; C6-C7-B8-O9 -1°; C7-B8-O9-H16 180°; C7-B8-O10-H17 0°	1.38

17
N#CC/N=C/C=C\B(O)O conformer 1, 0.00 kcal/mol
N -2.972 -1.586 -0.899
C -2.824 -0.446 -1.030
C -2.594 1.000 -1.182
N -1.293 1.495 -0.771
C -0.439 0.674 -0.293
C 0.863 1.193 0.115
C 1.864 0.460 0.640
B 1.887 -1.076 0.939
O 3.006 -1.684 1.434
O 0.793 -1.851 0.719
H -3.356 1.531 -0.613
H -2.744 1.264 -2.229
H -0.633 -0.391 -0.176
H 0.985 2.258 -0.042
H 2.764 1.019 0.881
H 3.743 -1.088 1.565
H 0.950 -2.770 0.945

17
N#CC/N=C/C=C\B(O)O conformer 2, 1.38 kcal/mol
N 0.042 -4.312 2.110
C -0.222 -3.187 2.139
C -0.534 -1.754 2.186
N -1.105 -1.322 0.921
C -0.471 -0.392 0.317
C -0.985 0.102 -0.956
C -0.419 1.072 -1.699
B 0.879 1.892 -1.404
O 1.609 1.694 -0.271
O 1.330 2.841 -2.276
H 0.377 -1.211 2.458
H -1.273 -1.601 2.973
H 0.445 0.047 0.712
H -1.893 -0.388 -1.285
H -0.941 1.304 -2.623
H 2.374 2.273 -0.245
H 0.785 2.942 -3.056